# Enthalpies of isomers, calculated (gas phase, 298.15 K, ±0.5 kcal/mol)

## C9H11BrF2N6O5S

isomer,ΔH relative to the lowest isomer listed (kcal/mol)
NN[C@H]1OCN[C@](F)(OC(=O)c2cncnc2S(N)(=O)=O)[C@@]1(F)Br,2.4
NN[C@H]1OCN[C@](F)(OC(=O)c2cncnc2S(N)(=O)=O)[C@]1(F)Br,1.8
NN[C@H]1OCN[C@@](F)(OC(=O)c2cncnc2S(N)(=O)=O)[C@@]1(F)Br,0.1
NN[C@H]1OCN[C@@](F)(OC(=O)c2cncnc2S(N)(=O)=O)[C@]1(F)Br,0.0

## C7H5F3N2O

isomer,ΔH relative to the lowest isomer listed (kcal/mol)
NC(=O)c1ccnc(C(F)(F)F)c1,4.9
NC(=O)c1cc(C(F)(F)F)ccn1,0.0